Geometry (calculated, isolated molecules, Å, at the energy minimum)

18
C7H5F3O3
O -0.632 -0.500 -0.013
C -0.022 2.227 1.328
H -0.386 3.537 2.607
C 1.062 -1.365 -1.191
H -1.409 2.004 -0.268
F 0.047 -3.941 -0.497
O 0.692 1.601 2.059
F -1.910 -3.035 -0.563
C 0.115 0.533 -0.492
C 1.159 0.063 -1.219
H 1.910 0.657 -1.707
C -0.337 1.889 -0.112
O -0.645 3.365 1.693
H 1.708 -2.086 -1.655
F -0.795 -3.031 1.270
C -0.679 -2.914 -0.054
C -0.035 -1.635 -0.447
H 0.157 2.632 -0.739
SMILES: O=C(O)Cc1ccc(C(F)(F)F)o1

26
C10H13F2P
H -0.130 -2.343 -1.764
F 1.190 -4.297 -0.706
H 0.768 1.928 -2.071
H -1.141 -3.297 -0.678
C -1.887 -1.327 0.881
C 2.041 2.182 0.534
F 1.938 -2.295 -0.260
P 0.302 2.699 0.233
C -0.817 -1.285 -0.014
H 2.167 1.930 1.585
C 0.875 -3.128 -0.088
H -0.646 2.998 -1.985
H 0.671 -0.049 -0.916
H 0.979 3.675 -1.869
C -0.551 1.089 0.444
H -3.130 -0.218 2.232
C -1.628 1.024 1.329
H 2.335 1.326 -0.074
C -0.362 -2.536 -0.717
C 0.357 2.822 -1.600
H 2.699 3.021 0.305
H -2.407 -2.262 1.050
H -1.941 1.920 1.848
C -0.162 -0.074 -0.224
H 0.777 -3.323 0.979
C -2.294 -0.178 1.547
SMILES: CP(C)c1cccc(CC(F)F)c1

17
C6H8O2S
H 2.198 2.068 0.974
H 1.732 -0.759 1.079
C -0.659 -0.429 -0.917
C 1.282 1.564 1.280
O -0.274 -1.714 -0.910
C 0.138 0.386 0.009
H -0.838 2.160 0.886
H 0.014 1.171 3.224
H -0.936 -2.217 -2.814
H 0.246 2.547 -0.472
O -1.553 0.007 -1.602
H -2.076 -2.557 -1.502
C 0.057 1.856 0.349
C -1.027 -2.560 -1.786
H -0.601 -3.549 -1.671
C 1.173 0.129 0.826
S 1.124 1.898 3.046
SMILES: COC(=O)C1=C[C@H](S)C1

25
C9H12O2S2
H -2.509 0.899 0.451
H -0.949 -0.822 0.800
C 1.011 -0.734 -0.120
H 2.141 3.872 -0.200
C -0.492 -1.025 -0.170
H 1.643 3.513 2.353
H 1.857 1.624 -1.550
O -0.191 -3.118 1.677
H -2.411 2.064 -0.897
C -0.773 -2.463 -0.561
H 1.437 -0.903 -1.111
C 1.855 2.931 0.242
H -0.997 1.832 0.170
C 1.345 0.660 0.305
O -2.558 -0.645 -1.838
H 1.463 -1.456 0.561
H -0.679 -4.494 0.301
C -0.524 -3.433 0.559
C -1.856 1.351 -0.293
S 1.187 1.151 1.947
C 1.596 2.772 1.573
S -1.318 0.058 -1.415
H -0.172 -2.774 -1.422
H -1.815 -2.574 -0.876
C 1.710 1.716 -0.484
SMILES: C[S@](=O)[C@@H](CC=O)Cc1cccs1

52
C15H30BClN2O3
H -3.875 -3.735 -1.977
H -3.689 -2.611 1.619
H -1.946 -0.025 3.858
H 2.448 1.759 -3.552
H 1.437 2.888 0.127
C 2.613 -1.150 -3.183
B -1.163 -0.962 -0.580
H -4.505 -3.748 0.535
H 1.362 0.630 0.015
C 1.271 0.614 -2.093
C -2.963 -2.575 -0.406
H -4.855 -2.015 0.435
C -3.454 -2.740 -1.830
H 0.323 -1.045 4.281
C 0.805 2.587 -0.707
C 0.677 1.041 -0.734
H -2.634 -2.603 -2.532
H -1.173 1.555 3.609
C 1.426 3.005 -2.048
H 3.111 1.665 -1.911
H -0.167 3.058 -0.559
C -0.592 0.146 2.063
H 1.910 -1.277 -4.001
C 2.664 1.696 2.908
H -1.429 1.133 -1.023
H -4.227 -2.001 -2.042
C -4.071 -2.752 0.610
O 1.372 1.523 2.374
H -0.824 -0.899 1.841
H -2.164 -3.293 -0.215
H 0.502 -1.629 -1.376
C 0.880 0.216 2.579
C -0.749 0.576 -0.368
O -2.447 -1.252 -0.234
C -1.055 0.479 3.491
H -0.847 1.935 1.181
H 2.062 3.883 -1.964
C 2.190 1.768 -2.495
N 1.889 -0.698 -1.996
H 1.602 -0.518 2.201
C 0.325 0.008 4.004
H 3.064 -2.115 -2.963
H 2.975 2.713 2.681
H 2.522 -0.660 -1.206
N -1.096 0.969 1.005
H 0.793 0.587 4.797
O -0.361 -1.952 -1.042
H 2.679 1.553 3.991
H 3.398 -0.458 -3.498
Cl -0.033 0.506 -3.352
H 0.646 3.228 -2.776
H 3.372 0.992 2.456
SMILES: CN[C@]1(Cl)CCC[C@H]1[C@H](N[C@@H]1CC[C@@H]1OC)B(O)OC(C)C